## Conformers, calculated (isolated molecules, atoms numbered as in the SMILES, hydrogens last, machine-learned potential, ±0.4 kJ/mol)

### COC(=O)/C=C\c1cccc(SC)c1

conformer	shape	relative energy (kJ/mol)
1	C1-O2-C3-O4 -1°; O2-C3-C5-C6 -171°; C5-C6-C7-C8 168°; C10-C11-S12-C13 -180°	0.00
2	C1-O2-C3-O4 5°; O2-C3-C5-C6 58°; C5-C6-C7-C8 -142°; C10-C11-S12-C13 -175°	5.58
3	C1-O2-C3-O4 -4°; O2-C3-C5-C6 -51°; C5-C6-C7-C8 141°; C10-C11-S12-C13 176°	5.72
4	C1-O2-C3-O4 0°; O2-C3-C5-C6 -178°; C5-C6-C7-C8 -30°; C10-C11-S12-C13 1°	6.28
5	C1-O2-C3-O4 -4°; O2-C3-C5-C6 -44°; C5-C6-C7-C8 -40°; C10-C11-S12-C13 -3°	8.78

### COC(=O)c1cccc(/C=C\N(C)C)c1

conformer	shape	relative energy (kJ/mol)
1	C1-O2-C3-O4 1°; O2-C3-C5-C6 0°; C8-C9-C10-C11 -26°; C10-C11-N12-C13 175°	0.00
2	C1-O2-C3-O4 0°; O2-C3-C5-C6 -178°; C8-C9-C10-C11 -23°; C10-C11-N12-C13 -56°	0.01
3	C1-O2-C3-O4 0°; O2-C3-C5-C6 -5°; C8-C9-C10-C11 -160°; C10-C11-N12-C13 -174°	0.30
4	C1-O2-C3-O4 0°; O2-C3-C5-C6 -2°; C8-C9-C10-C11 -141°; C10-C11-N12-C13 10°	1.13
5	C1-O2-C3-O4 0°; O2-C3-C5-C6 -179°; C8-C9-C10-C11 138°; C10-C11-N12-C13 -9°	2.17

### COC(=O)c1cccc(/C=C/OC(C)=O)c1

conformer	shape	relative energy (kJ/mol)
1	C1-O2-C3-O4 0°; O2-C3-C5-C6 0°; C8-C9-C10-C11 -12°; C10-C11-O12-C13 180°; C11-O12-C13-C14 180°	0.00
2	C1-O2-C3-O4 0°; O2-C3-C5-C6 -179°; C8-C9-C10-C11 -165°; C10-C11-O12-C13 -178°; C11-O12-C13-C14 -180°	0.36
3	C1-O2-C3-O4 0°; O2-C3-C5-C6 -180°; C8-C9-C10-C11 15°; C10-C11-O12-C13 -178°; C11-O12-C13-C14 -179°	0.44

### COC(=O)c1cccc(/C=C\OC(C)=O)c1

conformer	shape	relative energy (kJ/mol)
1	C1-O2-C3-O4 0°; O2-C3-C5-C6 -1°; C8-C9-C10-C11 179°; C10-C11-O12-C13 179°; C11-O12-C13-C14 179°	0.00
2	C1-O2-C3-O4 0°; O2-C3-C5-C6 179°; C8-C9-C10-C11 -180°; C10-C11-O12-C13 -179°; C11-O12-C13-C14 -180°	1.50
3	C1-O2-C3-O4 0°; O2-C3-C5-C6 0°; C8-C9-C10-C11 -1°; C10-C11-O12-C13 180°; C11-O12-C13-C14 -179°	1.97

### COC(=O)c1cccc(/C=C/SC)c1

conformer	shape	relative energy (kJ/mol)
1	C1-O2-C3-O4 0°; O2-C3-C5-C6 1°; C8-C9-C10-C11 167°; C10-C11-S12-C13 152°	0.00
2	C1-O2-C3-O4 0°; O2-C3-C5-C6 1°; C8-C9-C10-C11 176°; C10-C11-S12-C13 155°	0.17
3	C1-O2-C3-O4 0°; O2-C3-C5-C6 180°; C8-C9-C10-C11 165°; C10-C11-S12-C13 149°	0.62
4	C1-O2-C3-O4 0°; O2-C3-C5-C6 -1°; C8-C9-C10-C11 13°; C10-C11-S12-C13 -151°	1.05
5	C1-O2-C3-O4 0°; O2-C3-C5-C6 -178°; C8-C9-C10-C11 -7°; C10-C11-S12-C13 154°	1.26

### COC(=O)c1cccc(/C=C\SC)c1

conformer	shape	relative energy (kJ/mol)
1	C1-O2-C3-O4 0°; O2-C3-C5-C6 1°; C8-C9-C10-C11 -20°; C10-C11-S12-C13 -168°	0.00
2	C1-O2-C3-O4 0°; O2-C3-C5-C6 -179°; C8-C9-C10-C11 -19°; C10-C11-S12-C13 -168°	0.27
3	C1-O2-C3-O4 0°; O2-C3-C5-C6 -177°; C8-C9-C10-C11 -158°; C10-C11-S12-C13 166°	0.29
4	C1-O2-C3-O4 0°; O2-C3-C5-C6 -4°; C8-C9-C10-C11 161°; C10-C11-S12-C13 -168°	1.30